Calculated tautomeric equilibria (isolated molecules, 298.15 K, ±2 kJ/mol)

tautomer A: tautomer B, ΔH (A to B) (kJ/mol), ΔG (A to B) (kJ/mol), B at equilibrium (%)
COCC(=O)Nc1cccc(C(C)(C)C)c1: COCC(O)=Nc1cccc(C(C)(C)C)c1, 62.3, 64.1, <1
COCC(=O)Nc1cccc(C(C)(C)C)c1: COC=C(O)Nc1cccc(C(C)(C)C)c1, 109.6, 109.7, <1
CC(=O)OCC(=O)N(C)CN(C)C: CC(=O)OC=C(O)N(C)CN(C)C, 100.0, 98.0, <1
CC(=O)OCC(=O)N(C)CN(C)C: C=C(O)OC=C(O)N(C)CN(C)C, 203.1, 205.7, <1
CC(=O)OCC(=O)N(C)CN(C)C: C=C(O)OCC(=O)N(C)CN(C)C, 107.2, 109.9, <1
C#CC1CNCCC(CSc2nn[nH]n2)C1: C#CC1CNCCC(CSc2nnn[nH]2)C1, 0.1, -0.5, 55
C=CCOC(=O)CC=O: C=CCOC(O)=CC=O, 27.5, 34.2, <1
C=CCOC(=O)CC=O: C=CCOC(=O)C=CO, -14.5, -8.2, 96
C=CCCC(=O)C(O)CC#N: C=CCCC(O)C(=O)CC#N, 16.4, 14.2, <1
C=CCCC(=O)C(O)CC#N: C=CCCC(O)C(O)=CC#N, 27.3, 27.5, <1
C=CCCC(=O)C(O)CC#N: C=CCCC(O)=C(O)CC#N, 41.5, 38.9, <1
C=CCCC(=O)C(O)CC#N: C=CCC=C(O)C(O)CC#N, 43.6, 43.1, <1
COC(N)C(=O)OCCl: COC(=N)C(O)OCCl, 34.0, 34.8, <1
COC(N)C(=O)OCCl: COC(N)=C(O)OCCl, 94.7, 92.9, <1
Oc1c[nH]c(-c2ccccc2)n1: O=C1CNC(c2ccccc2)=N1, -1.9, -2.1, 70
Oc1c[nH]c(-c2ccccc2)n1: OC1=NC(c2ccccc2)=NC1, 22.0, 22.8, <1
Oc1c[nH]c(-c2ccccc2)n1: O=C1CN=C(c2ccccc2)N1, -20.7, -21.2, >99
Oc1c[nH]c(-c2ccccc2)n1: Oc1cnc(-c2ccccc2)[nH]1, 20.5, 19.2, <1